Computed electron affinities of radicals (gas phase, 298.15 K, machine-learned potential, ±0.02 eV):

radical: anion, electron affinity (eV)
COc1nc(C[NH])co1: COc1nc(C[NH-])co1, 1.001
COc1nc([NH])co1: COc1nc([NH-])co1, 1.249
COc1nc(C[O])co1: COc1nc(C[O-])co1, 2.140